## Reaction energies (calculated, gas phase, 298.15 K, machine-learned potential, ±0.8 kcal/mol)

reaction	type	reaction enthalpy (kcal/mol)	Gibbs energy of reaction (kcal/mol)
O=C(O)CC1CCC(B(O)O)C1 + ClCl -> O=C(O)CC1CC(Cl)C(B(O)O)C1 + Cl	chlorination of a saturated carbon	-31.7	-32.3